**Computed enthalpies of homolysis (isolated molecules, 298.15 K, ±1.8 kJ/mol)**

CSCC(F)(F)F

bond: radicals formed | enthalpy of homolysis (kJ/mol)
C-S: methyl radical, [CH3] + FC(F)(F)C[S] | 312.2
C-S: C[S] + [CH2]C(F)(F)F | 309.3
C-C: [CH2]SC + F[C](F)F | 382.3
C-F: CSC[C](F)F + fluorine atom, [F] | 527.3
C-H: [CH2]SCC(F)(F)F + hydrogen atom, [H] | 397.9
C-H: CS[CH]C(F)(F)F + hydrogen atom, [H] | 392.8

CCC(=S)OC

C-C: methyl radical, [CH3] + [CH2]C(=S)OC | 331.8
C-C: ethyl radical, [CH2]C + CO[C]=S | 373.8
C-O: CC[C]=S + methoxy radical, C[O] | 397.1
C-O: CCC([O])=S + methyl radical, [CH3] | 263.5
C-H: [CH2]CC(=S)OC + hydrogen atom, [H] | 427.4
C-H: C[CH]C(=S)OC + hydrogen atom, [H] | 364.5
C-H: [CH2]OC(=S)CC + hydrogen atom, [H] | 415.7